Reaction enthalpies from bond strengths (calculated, isolated molecules, 298.15 K, bond dissociation enthalpies in kJ/mol, from a machine-learned potential, ±2 kJ/mol)

CC(C)(C)c1cc(C=O)[nH]n1 + bromine (BrBr) -> CC(C)(C)Br + O=Cc1cc(Br)n[nH]1: ΔH -12 kJ/mol
  broken: C-C in CC(C)(C)c1cc(C=O)[nH]n1 447, Br-Br in bromine (BrBr) 192
  formed: C-Br in CC(C)(C)Br 297, C-Br in O=Cc1cc(Br)n[nH]1 354